**Bonds broken and formed (computed, isolated molecules, 298.15 K, bond dissociation enthalpies in kJ/mol, from a machine-learned potential, ±2 kJ/mol)**

N#CN1CCCCC1 + chloromethane (CCl) -> CC1CCN(C#N)CC1 + hydrogen chloride (Cl)
Broken: C-H in N#CN1CCCCC1 416, C-Cl in chloromethane (CCl) 350
Formed: C-C in CC1CCN(C#N)CC1 375, H-Cl in hydrogen chloride (Cl) 431
ΔH = 766 - 806 = -40 kJ/mol